Calculated positions (Å) and forces (eV/Å, ±0.009), distorted molecules. Atoms in the order of the SMILES, hydrogens last

O=[N+]([O-])[C@@H]1C[C@H]1/C=C/S

Energy above the relaxed shape: 0.873 eV

atom x y z Fx Fy Fz
O1 0.140 -3.115 0.659 0.252 -0.425 -0.002
N2 1.055 -2.328 0.860 -3.925 2.719 -0.856
O3 2.163 -2.562 1.159 3.046 -0.922 0.777
C4 0.667 -0.830 0.706 0.496 -3.088 1.580
C5 -0.712 -0.427 1.138 -1.144 -2.274 1.814
C6 -0.366 -0.494 -0.228 0.041 0.892 -5.757
C7 -0.063 0.786 -1.022 1.111 -3.728 -1.582
C8 -0.628 1.894 -0.741 -3.507 3.624 2.752
S9 -0.473 3.462 -1.480 -0.284 0.330 0.176
H10 1.474 -0.232 0.975 1.195 0.881 -0.020
H11 -1.357 -1.258 1.473 0.480 0.710 0.040
H12 -0.789 0.488 1.629 -0.170 1.238 0.744
H13 -0.775 -1.326 -0.873 0.513 0.930 1.041
H14 0.532 0.748 -1.974 -0.252 -0.373 1.239
H15 -1.428 1.992 0.112 1.731 -0.368 -1.482
H16 0.361 3.112 -2.437 0.418 -0.143 -0.463

O=C(/C=C/S)OC[C@@H]1CO1

Energy above the relaxed shape: 0.681 eV

atom x y z Fx Fy Fz
O1 -0.307 -1.535 -0.526 -0.344 0.311 -0.344
C2 -0.776 -0.422 -0.513 -0.822 1.444 -0.407
C3 -1.668 0.289 -1.541 2.950 -10.650 -2.417
C4 -1.950 -0.571 -2.625 -0.027 2.753 1.875
S5 -2.931 -0.102 -3.977 -0.055 -0.115 -0.183
O6 -0.580 0.458 0.488 0.230 -0.108 0.320
C7 0.238 -0.018 1.566 0.008 0.040 0.013
C8 1.691 0.053 1.221 -0.012 -0.014 -0.007
C9 2.673 0.329 2.267 0.007 0.001 0.027
O10 2.292 1.344 1.338 0.001 0.015 -0.013
H11 -1.964 1.185 -1.421 -2.051 6.182 0.813
H12 -1.577 -1.585 -2.694 0.112 0.161 0.303
H13 -3.178 1.148 -3.567 -0.004 -0.016 -0.008
H14 -0.046 -1.041 1.809 0.001 -0.001 0.006
H15 0.024 0.647 2.398 0.001 0.001 0.027
H16 2.001 -0.510 0.350 0.000 0.001 -0.001
H17 2.334 0.493 3.282 -0.001 -0.003 -0.001
H18 3.682 -0.042 2.157 0.005 -0.002 -0.002

NCOCc1ccccc1

Energy above the relaxed shape: 8.885 eV

atom x y z Fx Fy Fz
N1 -2.088 0.665 -2.654 1.856 11.285 -1.490
C2 -1.078 0.984 -1.863 5.010 -2.443 3.252
O3 -1.565 1.047 -0.577 -4.234 0.770 3.445
C4 -0.848 1.441 0.496 6.337 0.036 0.892
C5 0.295 0.387 0.735 -9.522 -7.454 1.172
C6 1.563 0.493 0.840 0.389 -10.002 2.457
C7 2.402 -0.582 1.006 1.134 -7.552 4.637
C8 1.753 -2.045 1.586 -2.861 14.180 -3.124
C9 0.449 -2.165 1.345 -2.868 -0.181 -1.081
C10 -0.315 -1.109 0.876 2.038 4.730 1.007
H11 -2.553 1.544 -2.840 -1.260 -1.567 -0.687
H12 -2.260 -0.175 -2.725 -3.340 -9.789 -1.365
H13 -0.297 0.146 -1.685 -0.674 0.990 -1.534
H14 -0.547 1.900 -1.971 0.394 1.012 -1.141
H15 -1.318 1.663 1.557 0.320 -0.124 -2.849
H16 0.099 2.085 0.177 -2.801 1.440 0.443
H17 1.950 1.244 0.628 6.304 12.468 -3.029
H18 3.527 -0.835 1.282 -2.127 2.076 -1.272
H19 2.234 -2.795 1.542 7.173 -9.434 0.322
H20 0.014 -3.161 1.340 -0.260 0.053 0.455
H21 -1.370 -1.073 0.915 -1.010 -0.495 -0.508